# Enthalpies of isomers, calculated (gas phase, 298.15 K, machine-learned potential, ±0.3 kcal/mol)

## C7H11NO

isomer: ΔH relative to the lowest isomer listed (kcal/mol)
CC(=O)C/C=C/C=C\N: 1.0
CC(=O)C/C=C\C=C\N: 0.6
CC(=O)C/C=C/C=C/N: 0.4
CC(=O)C/C=C\C=C/N: 0.0

## C15H20N4O3S

CC(=O)c1ncnc(NC(=O)CO[C@@H]2CC[C@@H]3CSCC[C@@H]32)n1: 1.7
CC(=O)c1ncnc(NC(=O)CO[C@@H]2CC[C@H]3CSCC[C@H]32)n1: 1.6
CC(=O)c1ncnc(NC(=O)CO[C@@H]2CC[C@H]3CSCC[C@@H]32)n1: 0.6
CC(=O)c1ncnc(NC(=O)CO[C@@H]2CC[C@@H]3CSCC[C@H]32)n1: 0.0

## C5H4FNO2

N#CC(=O)/C=C\[C@@H](O)F: 3.8
N#CC(=O)/C=C/[C@@H](O)F: 0.0

## C4H5NO2S

C[S@@](=O)C(=O)CC#N: 26.4
NC(=O)C(=C=O)CS: 0.0